Bond strengths, calculated (isolated molecules, 298.15 K, some bonds left out, from a machine-learned potential, ±0.5 kcal/mol)

C#CCC(CO)CO

bond,radicals formed,bond dissociation enthalpy (kcal/mol)
C-H,[C]#CCC(CO)CO + hydrogen atom ([H]),133.1
C-C,[C]#C + [CH2]C(CO)CO,126.0
O-H,C#CCC(C[O])CO + hydrogen atom ([H]),106.0
C-H,C#CC[C](CO)CO + hydrogen atom ([H]),98.9
C-O,C#CCC([CH2])CO + hydroxyl radical ([OH]),96.0
C-H,C#CCC([CH]O)CO + hydrogen atom ([H]),94.2
C-H,C#C[CH]C(CO)CO + hydrogen atom ([H]),89.0
C-C,C#CC[CH]CO + [CH2]O,88.6
C-C,C#C[CH2] + OC[CH]CO,79.9

C#CCC(O)CO

bond,radicals formed,bond dissociation enthalpy (kcal/mol)
C-H,[C]#CCC(O)CO + hydrogen atom ([H]),133.2
C-C,[C]#C + [CH2]C(O)CO,126.2
O-H,C#CCC([O])CO + hydrogen atom ([H]),108.3
O-H,C#CCC(O)C[O] + hydrogen atom ([H]),106.3
C-O,C#CC[CH]CO + hydroxyl radical ([OH]),99.0
C-O,C#CCC([CH2])O + hydroxyl radical ([OH]),96.4
C-H,C#CC[C](O)CO + hydrogen atom ([H]),95.3
C-H,C#CCC(O)[CH]O + hydrogen atom ([H]),95.2
C-H,C#C[CH]C(O)CO + hydrogen atom ([H]),90.2
C-C,C#CC[CH]O + [CH2]O,85.9
C-C,C#C[CH2] + O[CH]CO,76.2

C#CCCC(CN)CO

bond,radicals formed,bond dissociation enthalpy (kcal/mol)
C-H,[C]#CCCC(CN)CO + hydrogen atom ([H]),132.2
C-C,[C]#C + [CH2]CC(CN)CO,124.8
O-H,C#CCCC(CN)C[O] + hydrogen atom ([H]),106.8
C-H,C#CC[CH]C(CN)CO + hydrogen atom ([H]),99.2
N-H,C#CCCC(C[NH])CO + hydrogen atom ([H]),99.0
C-H,C#CCC[C](CN)CO + hydrogen atom ([H]),98.4
C-O,C#CCCC([CH2])CN + hydroxyl radical ([OH]),96.6
C-H,C#CCCC([CH]O)CN + hydrogen atom ([H]),93.4
C-H,C#CCCC([CH]N)CO + hydrogen atom ([H]),93.2
C-C,C#CC[CH2] + NC[CH]CO,90.3
C-H,C#C[CH]CC(CN)CO + hydrogen atom ([H]),88.6
C-C,C#CCC[CH]CN + [CH2]O,87.7
C-N,C#CCCC([CH2])CO + amino radical ([NH2]),87.2
C-C,C#CCC[CH]CO + [CH2]N,83.8
C-C,C#C[CH2] + [CH2]C(CN)CO,77.9

C#CCCC(CO)CCO

bond,radicals formed,bond dissociation enthalpy (kcal/mol)
C-H,[C]#CCCC(CO)CCO + hydrogen atom ([H]),133.1
C-C,[C]#C + [CH2]CC(CO)CCO,125.1
O-H,C#CCCC(C[O])CCO + hydrogen atom ([H]),106.1
O-H,C#CCCC(CO)CC[O] + hydrogen atom ([H]),105.9
C-H,C#CC[CH]C(CO)CCO + hydrogen atom ([H]),100.2
C-H,C#CCCC([CH]CO)CO + hydrogen atom ([H]),98.3
C-O,C#CCCC([CH2])CCO + hydroxyl radical ([OH]),95.8
C-H,C#CCC[C](CO)CCO + hydrogen atom ([H]),95.8
C-H,C#CCCC([CH]O)CCO + hydrogen atom ([H]),95.0
C-H,C#CCCC(CO)C[CH]O + hydrogen atom ([H]),93.7
C-C,C#CCC[CH]CO + [CH2]CO,89.9
C-H,C#C[CH]CC(CO)CCO + hydrogen atom ([H]),88.7
C-C,C#CC[CH2] + OC[CH]CCO,88.3
C-C,C#CCCC([CH2])CO + [CH2]O,86.9
C-C,C#CCC[CH]CCO + [CH2]O,84.4
C-C,C#C[CH2] + [CH2]C(CO)CCO,78.2